**Calculated isomers of C13H22N2O3 (gas phase, 298.15 K, ±0.3 kcal/mol)**

isomer: enthalpy above the lowest of these (kcal/mol)
- O=[N+]([O-])[C@H]1[C@H]2C[C@H]2C[C@@H]2[C@@H]1CCCCN2CCO: 0.0
- O=[N+]([O-])[C@H]1[C@H]2C[C@H]2C[C@H]2[C@@H]1CCCCN2CCO: 4.2
- O=[N+]([O-])[C@H]1[C@H]2C[C@@H]2C[C@@H]2[C@@H]1CCCCN2CCO: 32.6